Reaction enthalpies from bond strengths (computed, isolated molecules, 298.15 K, bond dissociation enthalpies in kcal/mol, machine-learned potential, ±0.5 kcal/mol):

N#CC1CN(CN)CCO1 + Cl → NCl + CN1CCOC(C#N)C1; broken N-C in N#CC1CN(CN)CCO1 81.6, Cl-H in Cl 103.0; formed N-Cl in NCl 61.3, C-H in CN1CCOC(C#N)C1 93.6; ΔH 184.6 - 154.9 = 29.7 kcal/mol

CC(C)(C)C=CCC=O + S → CC(C)(C)C=CC(S)C=O + [H][H]; broken C-H in CC(C)(C)C=CCC=O 78.6, S-H in S 90.9; formed C-S in CC(C)(C)C=CC(S)C=O 53.1, H-H in [H][H] 104.1; ΔH 169.5 - 157.2 = 12.3 kcal/mol

CC(=O)CCO[SiH2]c1ccc([N+](=O)[O-])cc1 + BrBr → CC(=O)CBr + O=[N+]([O-])c1ccc([SiH2]OCBr)cc1; broken C-C in CC(=O)CCO[SiH2]c1ccc([N+](=O)[O-])cc1 84.7, Br-Br in BrBr 46.0; formed C-Br in CC(=O)CBr 62.5, C-Br in O=[N+]([O-])c1ccc([SiH2]OCBr)cc1 69.3; ΔH 130.7 - 131.8 = -1.1 kcal/mol

CC(C)c1cc([N+](=O)[O-])no1 + Br → CC(C)Br + O=[N+]([O-])c1ccon1; broken C-C in CC(C)c1cc([N+](=O)[O-])no1 112.7, Br-H in Br 87.2; formed C-Br in CC(C)Br 71.2, C-H in O=[N+]([O-])c1ccon1 119.9; ΔH 199.9 - 191.1 = 8.8 kcal/mol

O=C(OO)C1CCCC1 + N → NO + O=C(O)C1CCCC1; broken O-O in O=C(OO)C1CCCC1 46.1, N-H in N 107.2; formed O-N in NO 63.6, O-H in O=C(O)C1CCCC1 109.0; ΔH 153.3 - 172.6 = -19.3 kcal/mol